**Computed vibrations (gas phase, harmonic)**

C[C@@]1(Cl)[C@@H](C(=O)Nc2[nH]nc3cnnnc23)[C@H]1C(F)F, C10H9ClF2N6O

Vibrational wavenumbers, cm⁻¹: 15, 36, 50, 64, 75, 104, 135, 145, 166, 184, 217, 224, 240, 281, 294, 321, 343, 375, 421, 422, 451, 494, 503, 553, 579, 595, 618, 622, 662, 668, 754, 769, 779, 783, 807, 810, 847, 895, 926, 948, 960, 967, 994, 1043, 1094, 1106, 1110, 1117, 1130, 1145, 1173, 1190, 1209, 1223, 1280, 1301, 1333, 1349, 1362, 1390, 1424, 1429, 1451, 1475, 1488, 1502, 1517, 1529, 1573, 1598, 1662, 1727, 3060, 3138, 3158, 3174, 3183, 3189, 3190, 3608, 3616
Zero-point energy: 127.7 kcal/mol
Entropy at 298.15 K (vibrations below 60 cm^-1 counted as 60): 566.4 J/(mol K)
Rotational constants (GHz): 0.653, 0.137, 0.124

C[C@]1(Cl)[C@@H](C(=O)Nc2cc[nH]c2/C=N/O)[C@@H](NO)C[C@H]1S, C12H17ClN4O3S

Vibrational wavenumbers, cm⁻¹: 14, 30, 45, 70, 81, 88, 113, 120, 142, 149, 159, 173, 208, 214, 235, 239, 252, 265, 278, 294, 306, 311, 347, 367, 371, 395, 407, 416, 490, 499, 522, 525, 540, 554, 618, 647, 693, 720, 736, 756, 768, 802, 822, 844, 861, 877, 882, 931, 936, 949, 954, 982, 983, 996, 1002, 1050, 1062, 1080, 1086, 1101, 1112, 1157, 1180, 1186, 1216, 1253, 1273, 1280, 1282, 1289, 1296, 1313, 1329, 1334, 1342, 1356, 1373, 1404, 1411, 1422, 1470, 1489, 1492, 1493, 1501, 1505, 1543, 1573, 1654, 1683, 1732, 2701, 3029, 3040, 3046, 3073, 3094, 3122, 3124, 3130, 3166, 3271, 3305, 3402, 3470, 3680, 3829, 3846
Zero-point energy: 186.7 kcal/mol
Entropy at 298.15 K (vibrations below 60 cm^-1 counted as 60): 635.0 J/(mol K)
Rotational constants (GHz): 0.449, 0.151, 0.125

C[C@]1(Cl)C[C@H](CN)C[C@H](N)[C@H]1F, C8H16ClFN2

Vibrational wavenumbers, cm⁻¹: 74, 110, 123, 150, 189, 195, 237, 247, 259, 263, 290, 308, 326, 357, 405, 414, 429, 492, 528, 563, 618, 631, 832, 858, 867, 895, 916, 946, 980, 992, 1026, 1033, 1061, 1094, 1102, 1112, 1118, 1160, 1188, 1194, 1217, 1249, 1264, 1290, 1306, 1312, 1334, 1346, 1372, 1385, 1404, 1412, 1416, 1432, 1443, 1480, 1494, 1500, 1504, 1519, 1656, 1660, 2979, 3006, 3008, 3016, 3024, 3038, 3044, 3054, 3068, 3113, 3123, 3149, 3501, 3505, 3586, 3592
Zero-point energy: 153.5 kcal/mol
Entropy at 298.15 K (vibrations below 60 cm^-1 counted as 60): 460.5 J/(mol K)
Rotational constants (GHz): 1.017, 0.649, 0.484